## Computed bond strengths (isolated molecules, 298.15 K, from a machine-learned potential, ±1.7 kJ/mol)

### tetrahydrofuran, C1CCOC1

bond: radicals formed; bond dissociation enthalpy (kJ/mol)
C-H: [CH]1CCCO1 + hydrogen atom, [H]; 390.2
C-H: [CH]1CCOC1 + hydrogen atom, [H]; 409.2

### CCC(F)F

C-C: methyl radical, [CH3] + [CH2]C(F)F; 387.5
C-C: ethyl radical, [CH2]C + F[CH]F; 401.0
C-H: C[CH]C(F)F + hydrogen atom, [H]; 422.8
C-H: CC[C](F)F + hydrogen atom, [H]; 423.3
C-H: [CH2]CC(F)F + hydrogen atom, [H]; 426.4
C-F: CC[CH]F + fluorine atom, [F]; 509.7

### Nc1csc(Cl)n1

N-H: [NH]c1csc(Cl)n1 + hydrogen atom, [H]; 370.7
C-Cl: Nc1cs[c]n1 + chlorine atom, [Cl]; 391.7
C-N: amino radical, [NH2] + Clc1n[c]cs1; 450.1
C-H: Nc1[c]sc(Cl)n1 + hydrogen atom, [H]; 498.6